Relaxed molecules, calculated positions (Å). Atoms in the order of the SMILES, hydrogens last

atom x y z
C1 -1.067 -3.502 -0.799
C2 -0.366 -3.332 0.546
C3 1.138 -3.550 0.404
C4 -0.650 -1.966 1.113
N5 -1.288 -1.906 2.286
C6 -1.535 -0.675 2.747
C7 -1.155 0.471 2.077
C8 -0.477 0.306 0.866
C9 -0.016 1.446 0.053
C10 0.156 2.720 0.600
C11 0.595 3.780 -0.179
C12 0.872 3.595 -1.535
N13 1.254 4.668 -2.334
C14 0.700 2.323 -2.088
C15 0.272 1.267 -1.302
N16 -0.236 -0.921 0.391
H17 -0.868 -4.492 -1.209
H18 -0.705 -2.756 -1.505
H19 -2.147 -3.384 -0.700
H20 -0.771 -4.048 1.259
H21 1.557 -2.825 -0.293
H22 1.338 -4.553 0.027
H23 1.646 -3.438 1.362
H24 -2.065 -0.616 3.690
H25 -1.399 1.446 2.468
H26 -0.025 2.890 1.651
H27 0.733 4.756 0.268
H28 1.680 5.433 -1.840
H29 1.772 4.416 -3.158
H30 0.905 2.167 -3.138
H31 0.153 0.282 -1.731

SMILES: CC(C)c1nccc(-c2ccc(N)cc2)n1

atom x y z
O1 0.451 -2.010 -0.868
C2 -0.441 -1.203 -0.859
O3 -1.542 -1.325 -1.624
C4 -0.507 0.035 -0.008
C5 0.781 0.315 0.692
C6 1.141 1.501 1.170
Cl7 0.144 2.906 1.042
H8 -1.437 -2.146 -2.121
H9 -1.316 -0.120 0.711
H10 -0.822 0.874 -0.627
H11 1.470 -0.510 0.817
H12 2.076 1.680 1.673

SMILES: O=C(O)C/C=C\Cl

atom x y z
C1 2.940 0.124 2.659
C2 2.234 -0.389 1.650
C3 0.762 -0.220 1.485
N4 0.430 0.077 0.093
C5 0.903 1.274 -0.430
C6 0.385 1.979 -1.452
C7 -0.812 1.652 -2.231
C8 -1.587 2.692 -2.765
C9 -2.732 2.438 -3.504
C10 -3.103 1.123 -3.719
F11 -4.214 0.868 -4.433
C12 -2.360 0.065 -3.234
C13 -1.214 0.336 -2.494
P14 -0.237 -1.730 1.961
C15 0.164 -1.803 3.745
C16 0.826 -3.092 1.339
H17 4.000 -0.060 2.753
H18 2.472 0.743 3.413
H19 2.724 -0.989 0.892
H20 0.416 0.569 2.168
H21 -0.544 -0.100 -0.114
H22 1.800 1.637 0.056
H23 0.888 2.903 -1.700
H24 -1.286 3.716 -2.588
H25 -3.335 3.238 -3.909
H26 -2.669 -0.949 -3.444
H27 -0.606 -0.489 -2.153
H28 -0.221 -2.738 4.150
H29 -0.329 -0.984 4.268
H30 1.239 -1.751 3.926
H31 0.325 -4.037 1.548
H32 1.811 -3.102 1.803
H33 0.933 -2.999 0.259

SMILES: C=C[C@@H](N/C=C\c1ccc(F)cc1)P(C)C